**Computed effects of one substituent (gas phase, 298.15 K, ±3 kJ/mol)**

**Addition of methanol to the carbonyl group with CO**

- nitro: O=C(C[N+](=O)[O-])c1cccc(CO)c1; COC(O)(C[N+](=O)[O-])c1cccc(CO)c1; -52.7
- methoxy: COCC(=O)c1cccc(CO)c1; COCC(O)(OC)c1cccc(CO)c1; -45.7
- bromo: O=C(CBr)c1cccc(CO)c1; COC(O)(CBr)c1cccc(CO)c1; -41.9
- acetoxy: CC(=O)OCC(=O)c1cccc(CO)c1; COC(O)(COC(C)=O)c1cccc(CO)c1; -41.8
- ethynyl: C#CCC(=O)c1cccc(CO)c1; C#CCC(O)(OC)c1cccc(CO)c1; -41.0
- acetamido: CC(=O)NCC(=O)c1cccc(CO)c1; COC(O)(CNC(C)=O)c1cccc(CO)c1; -40.9
- fluoro: O=C(CF)c1cccc(CO)c1; COC(O)(CF)c1cccc(CO)c1; -39.0
- carboxy: O=C(O)CC(=O)c1cccc(CO)c1; COC(O)(CC(=O)O)c1cccc(CO)c1; -37.8

**Deprotonation enthalpy**

substituent: molecule; product; deprotonation enthalpy (kJ/mol)
- cyano: CCC(N)CC#N; CCC([NH-])CC#N; 1591.4
- hydroxy: CCC(N)CO; CCC([NH-])CO; 1595.7
- aminomethyl: CCC(N)CCN; CCC([NH-])CCN; 1614.9
- benzyl: CCC(N)CCc1ccccc1; CCC([NH-])CCc1ccccc1; 1618.7
- methylthio: CCC(N)CSC; CCC([NH-])CSC; 1626.7
- amino: CCC(N)CN; CCC([NH-])CN; 1626.9
- isopropyl: CCC(N)CC(C)C; CCC([NH-])CC(C)C; 1633.9
- ethyl: CCCC(N)CC; CCCC([NH-])CC; 1639.3

**Oxidation of the C(=O)-H group with hydrogen peroxide with OO**

substituent: molecule; product; reaction enthalpy (kJ/mol)
- phenoxy: O=COCOc1ccccc1; O=C(O)OCOc1ccccc1 + O; -342.1
- fluoro: O=COCF; O=C(O)OCF + O; -341.5
- 4-methoxyphenyl: COc1ccc(COC=O)cc1; COc1ccc(COC(=O)O)cc1 + O; -340.5
- propargyl: C#CCCOC=O; C#CCCOC(=O)O + O; -340.4
- 4-nitrophenyl: O=COCc1ccc([N+](=O)[O-])cc1; O=C(O)OCc1ccc([N+](=O)[O-])cc1 + O; -340.1
- 4-(trifluoromethyl)phenyl: O=COCc1ccc(C(F)(F)F)cc1; O=C(O)OCc1ccc(C(F)(F)F)cc1 + O; -340.1
- isopropenyl: C=C(C)COC=O; C=C(C)COC(=O)O + O; -339.9
- fluoromethyl: O=COCCF; O=C(O)OCCF + O; -339.8